# Conformers of COCC[C@H](C#N)c1ccncc1, computed (gas phase, atoms numbered as in the SMILES, hydrogens last, ±0.1 kcal/mol)

{"conformer": "1", "shape": "C1-O2-C3-C4 178°; O2-C3-C4-C5 -59°; C3-C4-C5-C6 -60°; C4-C5-C8-C9 97°", "energy_above_the_lowest_kcal_per_mol": 0.00}
{"conformer": "2", "shape": "C1-O2-C3-C4 -177°; O2-C3-C4-C5 56°; C3-C4-C5-C6 -179°; C4-C5-C8-C9 -96°", "energy_above_the_lowest_kcal_per_mol": 0.02}
{"conformer": "3", "shape": "C1-O2-C3-C4 73°; O2-C3-C4-C5 53°; C3-C4-C5-C6 -175°; C4-C5-C8-C9 -91°", "energy_above_the_lowest_kcal_per_mol": 1.42}
{"conformer": "4", "shape": "C1-O2-C3-C4 175°; O2-C3-C4-C5 -57°; C3-C4-C5-C6 78°; C4-C5-C8-C9 -78°", "energy_above_the_lowest_kcal_per_mol": 2.22}
{"conformer": "5", "shape": "C1-O2-C3-C4 -176°; O2-C3-C4-C5 71°; C3-C4-C5-C6 59°; C4-C5-C8-C9 -68°", "energy_above_the_lowest_kcal_per_mol": 2.40}